Computed reaction energies (gas phase, 298.15 K, machine-learned potential, ±0.7 kcal/mol)

reaction	type	ΔH (kcal/mol)
C=CC1(CC)CCCOC(Cl)C1 = C=CC1(CC)C=COCCC1 + hydrogen chloride (Cl)	loss of hydrogen chloride	15.2
C=CC1(CC)CCCOC(Cl)C1 + water (O) = CCC1(CCO)CCCOC(Cl)C1	addition of water to the C=C bond	-7.2